Acidities (calculated, gas phase, 298.15 K, machine-learned potential, ±2 kJ/mol):

CC(=O)Oc1csc(-c2ccccc2)n1

ion formed                      atom  deprotonation enthalpy (kJ/mol)
[CH2-]C(=O)Oc1csc(-c2ccccc2)n1  C     1500.4

CC(=O)Oc1csc(C#N)n1

ion formed                atom  deprotonation enthalpy (kJ/mol)
[CH2-]C(=O)Oc1csc(C#N)n1  C     1466.2

CC(=O)Oc1csc(C(=O)O)n1

ion formed                   atom  deprotonation enthalpy (kJ/mol)
CC(=O)Oc1csc(C(=O)[O-])n1    O     1383.7
[CH2-]C(=O)Oc1csc(C(=O)O)n1  C     1464.5

CC(=O)Oc1csc(C(C)=O)n1

ion formed                   atom  deprotonation enthalpy (kJ/mol)
[CH2-]C(=O)c1nc(OC(C)=O)cs1  C     1469.8
[CH2-]C(=O)Oc1csc(C(C)=O)n1  C     1483.5

CC(=O)Oc1csc(C(C)C)n1

ion formed                  atom  deprotonation enthalpy (kJ/mol)
[CH2-]C(=O)Oc1csc(C(C)C)n1  C     1510.2

CC(=O)Oc1csc(C(F)(F)F)n1

ion formed                     atom  deprotonation enthalpy (kJ/mol)
[CH2-]C(=O)Oc1csc(C(F)(F)F)n1  C     1478.3

CC(=O)Oc1csc(C(N)=O)n1

ion formed                   atom  deprotonation enthalpy (kJ/mol)
CC(=O)Oc1csc(C([NH-])=O)n1   N     1463.3
[CH2-]C(=O)Oc1csc(C(N)=O)n1  C     1484.7

CC(=O)Oc1csc(C)n1

ion formed              atom  deprotonation enthalpy (kJ/mol)
[CH2-]C(=O)Oc1csc(C)n1  C     1511.4